## Geometry, computed (isolated molecules, Å, at the energy minimum)

19
C6H8F3NO
H 0.56 0.45 1.78
F 3.23 -1.38 -1.86
F 1.42 -1.16 -3.01
C -0.22 0.45 2.53
C 0.67 0.86 -1.27
C -1.45 0.03 2.26
C -0.52 0.61 -0.72
O 1.69 -0.08 -1.08
C -1.90 -0.51 0.93
C 2.28 -0.53 -2.20
H -0.12 -1.18 0.08
H -1.29 1.37 -0.79
H -2.74 0.08 0.55
F 2.83 0.45 -2.91
H 0.03 0.82 3.51
N -0.89 -0.56 -0.11
H 0.94 1.76 -1.79
H -2.30 -1.52 1.07
H -2.21 0.05 3.03
SMILES: C=CCN/C=C\OC(F)(F)F

26
C11H13NO
C 1.77 -4.25 0.07
H -1.41 2.00 0.49
H 3.10 -2.75 -0.71
H 0.92 1.13 -2.25
C -0.43 -3.48 0.66
C -2.56 4.34 0.51
C 1.19 -1.94 -0.23
H 0.22 -5.51 0.88
H 0.56 0.45 0.74
H 2.49 -5.05 -0.01
C 2.12 -2.97 -0.32
H 0.12 2.68 1.05
C -0.65 2.76 0.27
H -0.57 2.85 -1.78
C 0.59 1.31 -1.23
H -2.97 5.34 0.54
H -1.42 -3.67 1.04
H -0.59 4.96 0.16
O 1.62 -0.71 -0.65
C -1.26 4.13 0.31
N -0.00 2.55 -1.01
C 0.84 0.38 -0.31
H -0.82 -1.39 0.31
C -0.09 -2.18 0.26
C 0.49 -4.51 0.57
H -3.25 3.52 0.65
SMILES: C=CCN/C=C/Oc1ccccc1

23
C7H14NP
H 1.50 2.23 -2.73
H -1.31 2.68 -2.83
C 1.54 -2.43 0.82
H 2.50 -2.91 0.88
C 1.41 2.00 -1.67
C -0.20 1.12 0.43
C 0.49 -2.93 1.46
H 2.25 1.36 -1.39
H 0.60 -3.84 2.05
C -1.34 2.46 -1.76
H -1.60 -3.09 1.08
H -0.56 0.09 2.24
H -2.35 2.15 -1.50
C -0.90 -2.34 1.44
H -0.94 -1.25 -0.34
H 1.46 2.93 -1.10
H 0.08 2.02 0.97
N -1.06 -1.14 0.66
H -1.21 -2.12 2.47
P -0.16 1.10 -1.37
H 1.46 -1.52 0.24
H -1.09 3.37 -1.20
C -0.58 0.05 1.15
SMILES: C=CCN/C=C\P(C)C

20
C6H11NOS
H -0.87 -1.05 0.84
H 1.64 1.37 -0.44
C -3.49 0.30 1.51
C -0.03 0.92 0.59
H 3.66 -1.71 -1.16
C 3.32 -1.15 -2.02
C 2.13 -0.56 -2.03
H 0.23 -1.06 -1.21
C -0.86 -0.00 1.10
H -3.59 -0.74 1.20
H -4.29 0.57 2.19
H 1.80 -0.00 -2.90
H -0.09 1.93 0.98
H 1.57 -1.25 -0.09
C 1.17 -0.61 -0.89
O -1.75 1.96 2.58
S -1.94 0.50 2.40
N 0.87 0.72 -0.42
H 3.98 -1.10 -2.88
H -3.46 0.97 0.65
SMILES: C=CCN/C=C/[S@](C)=O